Computed positions (bohr), relaxed molecules. Atoms in the order of the SMILES, hydrogens last

# CC(=O)/C=C\N(C)C[Si](C)(C)C

atom x y z
C1 -4.076 -5.365 -3.751
C2 -2.833 -3.156 -2.421
O3 -0.538 -3.187 -2.046
C4 -4.512 -1.095 -1.778
C5 -4.085 1.092 -0.448
N6 -2.263 1.782 1.164
C7 -2.139 4.372 2.031
C8 -0.389 0.077 2.246
Si9 2.948 0.438 0.930
C10 4.655 2.754 3.007
C11 2.870 1.727 -2.346
C12 4.607 -2.661 1.129
H13 -5.204 -4.712 -5.345
H14 -5.347 -6.333 -2.452
H15 -2.634 -6.671 -4.402
H16 -6.351 -1.167 -2.668
H17 -5.510 2.549 -0.669
H18 -3.799 5.401 1.392
H19 -2.058 4.424 4.089
H20 -0.462 5.322 1.295
H21 -0.362 0.446 4.286
H22 -1.037 -1.850 1.973
H23 4.667 2.129 4.973
H24 6.617 2.955 2.407
H25 3.796 4.629 2.952
H26 2.008 0.374 -3.633
H27 1.795 3.485 -2.442
H28 4.785 2.133 -2.992
H29 4.612 -3.374 3.065
H30 6.571 -2.471 0.532
H31 3.675 -4.044 -0.078

Angles: C1–C2–O3 120°, C1–C2–C4 115°, O3–C2–C4 125°, C2–C4–C5 131°, C4–C5–N6 132°, C5–N6–C7 120°, C5–N6–C8 125°, C7–N6–C8 116°, N6–C8–Si9 115°, C8–Si9–C10 107°, C8–Si9–C11 111°, C8–Si9–C12 109°, C10–Si9–C11 108°, C10–Si9–C12 108°, C11–Si9–C12 113°

# COC[SiH2]CC1CC1

atom x y z
C1 1.668 -5.012 -2.203
O2 1.898 -2.361 -2.123
C3 -0.260 -1.147 -3.156
Si4 0.185 2.370 -2.858
C5 0.825 3.222 0.512
C6 -1.293 2.444 2.260
C7 -0.738 1.866 4.984
C8 -1.394 -0.240 3.186
H9 3.381 -5.807 -1.399
H10 0.033 -5.644 -1.102
H11 1.447 -5.680 -4.148
H12 -0.520 -1.696 -5.139
H13 -1.971 -1.734 -2.137
H14 2.284 3.193 -4.508
H15 -2.178 3.583 -3.744
H16 1.188 5.252 0.662
H17 2.569 2.266 1.076
H18 -3.102 3.328 1.891
H19 1.204 2.026 5.587
H20 -2.125 2.385 6.388
H21 0.115 -1.474 2.576
H22 -3.216 -1.134 3.396

Angles: C1–O2–C3 112°, O2–C3–Si4 108°, C3–Si4–C5 110°, Si4–C5–C6 113°, C5–C6–C7 120°, C5–C6–C8 119°, C7–C6–C8 60°, C6–C7–C8 60°, C6–C8–C7 60°

# COCOC(=S)COC(F)(F)F

atom x y z
C1 -0.810 -1.102 5.025
O2 0.848 -2.964 4.018
C3 2.411 -2.041 2.189
O4 0.882 -1.506 -0.025
C5 2.011 -0.487 -1.991
S6 5.018 0.079 -2.325
C7 0.159 0.022 -4.113
O8 -2.382 0.354 -3.272
C9 -2.959 2.704 -2.523
F10 -1.392 3.568 -0.735
F11 -2.866 4.368 -4.421
F12 -5.275 2.686 -1.605
H13 0.268 0.511 5.731
H14 -1.814 -1.990 6.575
H15 -2.151 -0.463 3.600
H16 3.790 -3.480 1.696
H17 3.343 -0.275 2.718
H18 0.112 -1.629 -5.337
H19 0.804 1.639 -5.201

Angles: C1–O2–C3 113°, O2–C3–O4 108°, C3–O4–C5 118°, O4–C5–S6 127°, O4–C5–C7 111°, S6–C5–C7 121°, C5–C7–O8 114°, C7–O8–C9 115°, O8–C9–F10 113°, O8–C9–F11 112°, O8–C9–F12 108°, F10–C9–F11 106°, F10–C9–F12 109°, F11–C9–F12 108°

# C=CO[C@@H](/C=C/C(N)=O)SC

atom x y z
C1 0.579 6.522 -2.017
C2 1.067 4.218 -2.904
O3 0.607 1.945 -1.786
C4 -0.669 1.953 0.549
C5 -1.789 -0.590 0.993
C6 -1.391 -2.615 -0.448
C7 -2.570 -5.069 0.251
N8 -2.085 -6.986 -1.396
O9 -3.837 -5.370 2.147
S10 1.339 2.836 3.201
C11 3.529 0.231 3.139
H12 -0.204 6.895 -0.175
H13 1.041 8.113 -3.204
H14 1.924 3.923 -4.731
H15 -2.162 3.382 0.544
H16 -2.954 -0.782 2.664
H17 -0.229 -2.499 -2.126
H18 -2.948 -8.649 -1.107
H19 -1.228 -6.667 -3.054
H20 2.611 -1.534 3.646
H21 4.979 0.670 4.527
H22 4.395 0.078 1.283

Angles: C1–C2–O3 128°, C2–O3–C4 118°, O3–C4–C5 109°, O3–C4–S10 113°, C5–C4–S10 110°, C4–C5–C6 125°, C5–C6–C7 120°, C6–C7–N8 114°, C6–C7–O9 123°, N8–C7–O9 122°, C4–S10–C11 99°

# CC(=O)CC=C=CNC(C)=O

atom x y z
C1 -7.713 -1.970 -1.740
C2 -5.674 -0.031 -1.308
O3 -5.870 1.608 0.276
C4 -3.357 -0.248 -2.989
C5 -1.443 1.781 -2.488
C6 0.880 1.327 -1.779
C7 3.200 0.877 -1.043
N8 3.903 0.700 1.506
C9 6.343 0.220 2.216
C10 6.783 0.081 5.027
O11 8.028 -0.090 0.686
H12 -8.473 -1.764 -3.644
H13 -6.933 -3.872 -1.598
H14 -9.215 -1.721 -0.367
H15 -2.529 -2.118 -2.727
H16 -4.005 -0.171 -4.952
H17 -2.072 3.720 -2.707
H18 4.754 0.614 -2.339
H19 2.575 0.971 2.832
H20 8.342 1.327 5.508
H21 7.343 -1.841 5.501
H22 5.128 0.594 6.133

Angles: C1–C2–O3 122°, C1–C2–C4 116°, O3–C2–C4 122°, C2–C4–C5 113°, C4–C5–C6 124°, C5–C6–C7 179°, C6–C7–N8 123°, C7–N8–C9 122°, N8–C9–C10 115°, N8–C9–O11 122°, C10–C9–O11 123°

# O=C1[C@H](S)CC[C@@H]1c1cccs1

atom x y z
O1 1.536 3.332 2.615
C2 -0.278 2.127 1.960
C3 -2.559 1.529 3.604
S4 -1.679 -1.162 5.564
C5 -4.580 0.688 1.725
C6 -3.091 -0.626 -0.385
C7 -0.692 0.974 -0.673
C8 1.584 -0.317 -1.718
C9 3.034 0.410 -3.730
C10 5.110 -1.238 -4.181
C11 5.196 -3.185 -2.494
S12 2.773 -3.024 -0.353
H13 -3.084 3.120 4.792
H14 0.463 -0.150 6.453
H15 -5.536 2.363 0.992
H16 -6.007 -0.527 2.576
H17 -2.584 -2.538 0.191
H18 -4.151 -0.753 -2.141
H19 -1.097 2.596 -1.894
H20 2.629 2.076 -4.835
H21 6.464 -0.991 -5.683
H22 6.548 -4.702 -2.389

Angles: O1–C2–C3 125°, O1–C2–C7 126°, C3–C2–C7 109°, C2–C3–S4 107°, C2–C3–C5 104°, S4–C3–C5 109°, C3–C5–C6 104°, C5–C6–C7 104°, C2–C7–C6 104°, C2–C7–C8 114°, C6–C7–C8 117°, C7–C8–C9 128°, C7–C8–S12 121°, C9–C8–S12 111°, C8–C9–C10 113°, C9–C10–C11 112°, C10–C11–S12 112°, C8–S12–C11 92°

# CC(=O)C[C@@H](O)C(=O)COC(F)(F)F

atom x y z
C1 -2.051 6.324 -1.532
C2 -1.324 4.136 0.113
O3 -2.878 2.967 1.342
C4 1.439 3.406 0.173
C5 1.815 0.782 1.274
O6 1.074 0.600 3.830
C7 0.507 -1.185 -0.382
O8 0.345 -0.933 -2.640
C9 -0.534 -3.474 0.999
O10 -1.384 -5.353 -0.723
C11 0.323 -7.139 -1.271
F12 0.801 -8.640 0.715
F13 2.551 -6.183 -1.985
F14 -0.576 -8.551 -3.114
H15 -0.716 7.875 -1.316
H16 -1.959 5.702 -3.496
H17 -3.958 6.939 -1.099
H18 2.446 4.796 1.320
H19 2.206 3.503 -1.735
H20 3.825 0.308 1.231
H21 -0.636 1.233 3.888
H22 -2.172 -2.895 2.092
H23 0.859 -4.218 2.320

Angles: C1–C2–O3 122°, C1–C2–C4 117°, O3–C2–C4 121°, C2–C4–C5 112°, C4–C5–O6 113°, C4–C5–C7 110°, O6–C5–C7 112°, C5–C7–O8 122°, C5–C7–C9 116°, O8–C7–C9 123°, C7–C9–O10 111°, C9–O10–C11 115°, O10–C11–F12 112°, O10–C11–F13 113°, O10–C11–F14 108°, F12–C11–F13 106°, F12–C11–F14 108°, F13–C11–F14 109°

# N/C=C/C=C\O

atom x y z
N1 -2.748 -1.799 3.743
C2 -1.552 0.070 2.334
C3 -0.190 -0.309 0.225
C4 1.157 1.707 -1.050
C5 2.594 1.459 -3.119
O6 3.074 -0.726 -4.401
H7 -3.035 -3.435 2.815
H8 -4.317 -1.227 4.647
H9 -1.677 1.946 3.142
H10 -0.102 -2.217 -0.528
H11 0.998 3.591 -0.275
H12 3.532 3.046 -3.987
H13 2.266 -2.106 -3.546

Angles: N1–C2–C3 126°, C2–C3–C4 123°, C3–C4–C5 126°, C4–C5–O6 127°